Computed geometry (isolated molecules, Å, at the energy minimum)

NCC[C@H](N)c1ccncc1, C8H13N3

24
NCC[C@H](N)c1ccncc1
N -2.5885 0.9151 1.9506
C -2.0436 -0.4260 1.7188
C -1.1803 -0.4816 0.4666
C 0.0995 0.3585 0.5297
N -0.2287 1.7741 0.3999
C 1.0326 -0.0659 -0.5789
C 0.9716 0.4992 -1.8485
C 1.8233 0.0235 -2.8391
N 2.7143 -0.9543 -2.6556
C 2.7679 -1.4881 -1.4324
C 1.9606 -1.0835 -0.3775
H -3.1254 0.9303 2.8070
H -3.2279 1.1591 1.2042
H -2.8228 -1.1915 1.6355
H -1.4316 -0.6869 2.5842
H -0.9018 -1.5237 0.2982
H -1.7557 -0.1585 -0.4056
H 0.5979 0.1214 1.4810
H 0.6038 2.3373 0.5177
H -0.8886 2.0217 1.1277
H 0.2762 1.3000 -2.0522
H 1.7889 0.4496 -3.8338
H 3.4973 -2.2752 -1.2896
H 2.0610 -1.5546 0.5921

Rotational constants (GHz): 2.931, 0.555, 0.513

NC(=O)/C=C/[C@H]1C[C@@H]1Cc1ccccc1, C13H15NO

30
NC(=O)/C=C/[C@H]1C[C@@H]1Cc1ccccc1
N 3.1776 3.9620 3.4238
C 2.6029 2.7388 3.2380
O 2.3899 1.9804 4.1667
C 2.2459 2.4328 1.8310
C 1.6872 1.2593 1.5223
C 1.2863 0.8436 0.1782
C 1.3988 -0.6230 -0.1957
C 0.0533 -0.0165 0.0157
C -0.8589 0.2206 -1.1647
C -1.6638 -1.0055 -1.5036
C -1.2359 -1.8962 -2.4866
C -1.9593 -3.0516 -2.7645
C -3.1234 -3.3320 -2.0582
C -3.5600 -2.4499 -1.0753
C -2.8343 -1.2963 -0.8027
H 3.5215 4.1815 4.3403
H 3.4721 4.5216 2.6477
H 2.4461 3.1753 1.0673
H 1.5149 0.5630 2.3379
H 1.4730 1.5558 -0.6155
H 1.6970 -0.8476 -1.2096
H 1.7882 -1.2931 0.5560
H -0.4504 -0.2845 0.9363
H -0.2543 0.5141 -2.0257
H -1.5301 1.0530 -0.9433
H -0.3325 -1.6807 -3.0429
H -1.6163 -3.7291 -3.5338
H -3.6879 -4.2277 -2.2746
H -4.4667 -2.6581 -0.5246
H -3.1810 -0.6099 -0.0400

Rotational constants (GHz): 2.097, 0.181, 0.176

CC1(C)Cc2sc(N)cc2CN1, C9H14N2S

26
CC1(C)Cc2sc(N)cc2CN1
C -1.5944 -0.8885 1.3515
C -0.4180 0.0384 1.6380
C -0.2616 0.2174 3.1394
C 0.8810 -0.5552 1.0544
C 0.9023 -0.3601 -0.4278
S 1.9309 -1.2443 -1.5049
C 1.2627 -0.4442 -2.8880
N 1.7885 -0.7036 -4.1585
C 0.3125 0.4641 -2.5268
C 0.1158 0.5139 -1.1096
C -0.8801 1.3711 -0.3819
N -0.7054 1.3641 1.0690
H -2.5207 -0.4246 1.6881
H -1.6802 -1.1142 0.2892
H -1.4613 -1.8303 1.8833
H -1.1930 0.5771 3.5738
H 0.5234 0.9428 3.3604
H 0.0087 -0.7271 3.6121
H 0.9505 -1.6152 1.3112
H 1.7405 -0.0605 1.5183
H 1.2017 -0.3303 -4.8884
H 1.9590 -1.6831 -4.3264
H -0.2244 1.0748 -3.2391
H -1.8939 1.0356 -0.6169
H -0.8129 2.4054 -0.7218
H 0.0684 1.9763 1.3014

Rotational constants (GHz): 1.967, 0.520, 0.456

ON[C@]1(B(O)OCSc2ccccn2)CCNC1, C10H16BN3O3S

34
ON[C@]1(B(O)OCSc2ccccn2)CCNC1
O 2.4095 1.0237 3.2433
N 2.7372 -0.0257 2.2968
C 1.7825 0.0113 1.1741
B 1.3972 1.4355 0.5907
O 1.4042 2.6030 1.2774
O 0.9536 1.4068 -0.7041
C 0.1485 2.4282 -1.2291
S -1.5323 2.3811 -0.5704
C -2.0994 0.8411 -1.2237
C -3.3392 0.3746 -0.7699
C -3.8027 -0.8340 -1.2553
C -3.0204 -1.5418 -2.1651
C -1.8093 -0.9920 -2.5504
N -1.3457 0.1810 -2.0973
C 0.4498 -0.6879 1.5687
C 0.3391 -1.8939 0.6124
N 1.2068 -1.6099 -0.5303
C 2.3437 -0.9223 0.0657
H 2.2376 0.5349 4.0497
H 3.6400 0.2807 1.9454
H 1.6988 2.4439 2.1823
H 0.5190 3.4200 -0.9719
H 0.1068 2.2909 -2.3042
H -3.9078 0.9516 -0.0543
H -4.7555 -1.2235 -0.9257
H -3.3379 -2.4945 -2.5613
H -1.1649 -1.5100 -3.2488
H 0.4848 -0.9839 2.6174
H -0.4061 -0.0216 1.4418
H 0.7044 -2.7958 1.1059
H -0.6800 -2.0809 0.2773
H 0.7308 -0.9389 -1.1257
H 2.9075 -0.3909 -0.6983
H 2.9995 -1.6609 0.5371

Rotational constants (GHz): 0.629, 0.287, 0.237